## Geometry, calculated (isolated molecules, Å, at the energy minimum)

### O=C=C(C[N+](=O)[O-])C(=O)O, C4H3NO5

Rotational constants (GHz): 1.912, 1.048, 0.734

13
O=C=C(C[N+](=O)[O-])C(=O)O
O 0.6642 -0.3636 2.6964
C 0.2407 -0.2505 1.6366
C -0.2635 -0.1157 0.4101
C -0.0900 1.1367 -0.3676
N 1.3513 1.3897 -0.7494
O 1.5464 1.9509 -1.8110
O 2.2065 1.0686 0.0600
C -0.9097 -1.2697 -0.2070
O -1.3481 -1.2834 -1.3282
O -0.9685 -2.3262 0.6306
H -0.3761 2.0337 0.1766
H -0.6497 1.0684 -1.2943
H -1.4033 -3.0387 0.1471

### CC(=O)N[C@@H]1CCCO[C@@H]1C[C@H](Br)Cc1c[nH]cc1O, C14H21BrN2O3

Rotational constants (GHz): 0.404, 0.163, 0.158

41
CC(=O)N[C@@H]1CCCO[C@@H]1C[C@H](Br)Cc1c[nH]cc1O
C 0.9581 3.9838 -0.5981
C -0.1547 2.9644 -0.6126
O -0.7669 2.6952 -1.6347
N -0.4420 2.4018 0.5900
C -1.4702 1.3932 0.7660
C -2.4469 1.7880 1.8741
C -1.7715 1.7357 3.2412
C -1.0745 0.3991 3.4257
O -0.1651 0.1454 2.3639
C -0.8417 0.0424 1.1147
C 0.1786 -0.4597 0.1139
C -0.3171 -0.5869 -1.3109
Br -1.8430 -1.8439 -1.3744
C 0.7627 -1.0415 -2.2889
C 1.4619 -2.3201 -1.9582
C 2.6183 -2.4676 -1.2221
N 2.9454 -3.7909 -1.1912
C 2.0150 -4.5213 -1.8904
C 1.0903 -3.6317 -2.3755
O 0.0456 -3.9726 -3.1855
H 1.5533 3.8635 -1.4984
H 0.5142 4.9777 -0.6186
H 1.5958 3.9041 0.2801
H 0.1846 2.5699 1.3569
H -1.9976 1.3257 -0.1839
H -3.2809 1.0823 1.8553
H -2.8507 2.7792 1.6700
H -1.0347 2.5375 3.3328
H -2.5025 1.8846 4.0371
H -0.4867 0.3754 4.3407
H -1.8148 -0.4095 3.4677
H -1.6524 -0.6902 1.2085
H 1.0197 0.2410 0.0973
H 0.5661 -1.4180 0.4600
H -0.7511 0.3438 -1.6676
H 0.3237 -1.1063 -3.2854
H 1.4925 -0.2268 -2.3224
H 3.2303 -1.7281 -0.7361
H 3.7463 -4.1747 -0.7301
H 2.0829 -5.5874 -1.9996
H -0.7205 -3.4566 -2.9116

### CC(=O)N[C@@H]1CCCO[C@H]1C[C@@H](Br)Cc1c[nH]cc1O, C14H21BrN2O3

Rotational constants (GHz): 0.388, 0.157, 0.120

41
CC(=O)N[C@@H]1CCCO[C@H]1C[C@@H](Br)Cc1c[nH]cc1O
C 3.0374 1.8293 4.0216
C 3.0567 0.8757 2.8529
O 3.8589 -0.0365 2.7750
N 2.1080 1.0942 1.8975
C 2.0815 0.3226 0.6720
C 2.9525 0.9470 -0.4130
C 2.8103 0.1638 -1.7105
C 1.3455 0.0537 -2.0739
O 0.6040 -0.5731 -1.0254
C 0.6390 0.1644 0.1925
C -0.2240 -0.5691 1.2144
C -1.5215 -1.0827 0.6164
Br -2.5085 -2.0524 2.0025
C -2.4234 -0.0093 0.0095
C -3.3475 -0.5611 -1.0204
C -4.7076 -0.7592 -0.9597
N -5.1111 -1.3054 -2.1420
C -4.0302 -1.4836 -2.9766
C -2.9289 -1.0275 -2.2992
O -1.6596 -0.9986 -2.8007
H 2.2247 2.5509 3.9742
H 2.9506 1.2485 4.9365
H 3.9878 2.3576 4.0514
H 1.5702 1.9417 1.9473
H 2.4721 -0.6651 0.9192
H 3.9859 0.9708 -0.0684
H 2.6312 1.9820 -0.5705
H 3.3527 0.6511 -2.5214
H 3.2229 -0.8393 -1.5901
H 0.9216 1.0476 -2.2635
H 1.1849 -0.5618 -2.9558
H 0.2281 1.1675 -0.0038
H 0.3394 -1.4128 1.6152
H -0.4364 0.1012 2.0476
H -1.3100 -1.8546 -0.1173
H -1.7797 0.7357 -0.4682
H -2.9682 0.5056 0.8006
H -5.4029 -0.5565 -0.1649
H -6.0524 -1.5613 -2.3645
H -4.1270 -1.9025 -3.9605
H -1.0272 -0.8986 -2.0763

### CC(=O)N[C@@H]1CCCO[C@H]1C[C@H](Br)Cc1c[nH]cc1O, C14H21BrN2O3

Rotational constants (GHz): 0.339, 0.247, 0.180

41
CC(=O)N[C@@H]1CCCO[C@H]1C[C@H](Br)Cc1c[nH]cc1O
C -3.0533 1.3144 1.6810
C -2.5741 0.8929 0.3166
O -3.3732 0.6027 -0.5762
N -1.2454 0.8343 0.1056
C -0.1791 0.9924 1.0726
C 0.4771 2.3668 0.9417
C 1.7022 2.4850 1.8393
C 2.6172 1.2981 1.6062
O 1.9142 0.0865 1.8133
C 0.8783 -0.1020 0.8641
C 0.3475 -1.5138 1.0707
C 1.0192 -2.6473 0.2878
Br 2.9492 -2.3535 0.0300
C 0.3752 -2.9713 -1.0593
C 0.1790 -1.8164 -1.9874
C 1.1093 -1.1307 -2.7389
N 0.4679 -0.1256 -3.4031
C -0.8801 -0.1533 -3.1198
C -1.0783 -1.1993 -2.2453
O -2.2382 -1.6239 -1.6807
H -4.1188 1.5046 1.6178
H -2.5360 2.2039 2.0355
H -2.8800 0.5138 2.4002
H -0.9789 0.5608 -0.8346
H -0.5872 0.8665 2.0767
H 0.7731 2.4929 -0.1044
H -0.2552 3.1456 1.1608
H 1.3994 2.4924 2.8884
H 2.2346 3.4168 1.6418
H 3.4515 1.2879 2.3040
H 3.0190 1.3170 0.5849
H 1.2880 0.0056 -0.1510
H 0.4331 -1.7157 2.1390
H -0.7130 -1.5469 0.8061
H 1.0078 -3.5499 0.8926
H 0.9526 -3.7636 -1.5349
H -0.6133 -3.3813 -0.8357
H 2.1699 -1.2790 -2.8349
H 0.9035 0.5067 -4.0456
H -1.5761 0.5338 -3.5656
H -2.7885 -0.8481 -1.4592

### CC(C)(C)c1cccc(C(=O)OCC(N)=O)c1, C13H17NO3

Rotational constants (GHz): 1.146, 0.201, 0.185

34
CC(C)(C)c1cccc(C(=O)OCC(N)=O)c1
C 3.4474 0.3693 1.4478
C 2.5347 -0.7820 1.0118
C 3.3842 -1.9048 0.4065
C 1.8249 -1.3282 2.2477
C 1.5500 -0.2761 -0.0357
C 2.0272 0.2603 -1.2386
C 1.1642 0.7304 -2.2188
C -0.2110 0.6774 -2.0267
C -0.7013 0.1480 -0.8376
C -2.1545 0.0578 -0.5605
O -2.6276 -0.3924 0.4606
O -2.9004 0.5357 -1.5659
C -4.3235 0.4030 -1.4396
C -4.9706 1.5703 -0.7032
N -4.5320 1.7741 0.5591
O -5.8282 2.2428 -1.2418
C 0.1720 -0.3217 0.1458
H 2.8630 1.1791 1.8851
H 4.0122 0.7744 0.6089
H 4.1599 0.0174 2.1949
H 2.7542 -2.7358 0.0889
H 4.0943 -2.2755 1.1469
H 3.9497 -1.5595 -0.4583
H 1.1758 -2.1684 2.0002
H 2.5688 -1.6797 2.9627
H 1.2251 -0.5614 2.7384
H 3.0932 0.3124 -1.4154
H 1.5646 1.1389 -3.1356
H -0.8919 1.0395 -2.7812
H -4.7073 0.4074 -2.4522
H -4.5579 -0.5349 -0.9379
H -4.9684 2.5018 1.0947
H -3.9276 1.1024 1.0006
H -0.2630 -0.7220 1.0485

### C#CC/C(C)=N/O, C5H7NO

Rotational constants (GHz): 6.186, 1.466, 1.343

14
C#CC/C(C)=N/O
C 1.6528 -2.2723 -0.8068
C 1.4544 -1.2661 -0.1750
C 1.1775 -0.0473 0.5860
C -0.1324 0.5750 0.1844
C -1.3974 -0.2170 0.2638
N -0.0630 1.7871 -0.2112
O -1.3371 2.2725 -0.5539
H 1.8344 -3.1563 -1.3653
H 1.1448 -0.2970 1.6492
H 1.9721 0.6815 0.4378
H -2.1522 0.3352 0.8199
H -1.2178 -1.1792 0.7353
H -1.7942 -0.3868 -0.7363
H -1.1418 3.1707 -0.8279